Conformers (computed, isolated molecules, atoms numbered as in the SMILES, hydrogens last, from a machine-learned potential, ±0.1 kcal/mol)

CCc1cccc2cc(O)[nH]c12:

| conformer | shape | ΔE (kcal/mol) |
| --- | --- | --- |
| 1 | C1-C2-C3-C4 -102°; C8-C9-O10-H22 -1° | 0.00 |
| 2 | C1-C2-C3-C4 0°; C8-C9-O10-H22 -1° | 0.42 |
| 3 | C1-C2-C3-C4 -100°; C8-C9-O10-H22 -122° | 2.63 |

CCC[C@H](CC)CNC(C)=O:

| conformer | shape | ΔE (kcal/mol) |
| --- | --- | --- |
| 1 | C1-C2-C3-C4 -179°; C2-C3-C4-C5 -72°; C3-C4-C5-C6 170°; C3-C4-C7-N8 60°; C4-C7-N8-C9 106° | 0.00 |
| 2 | C1-C2-C3-C4 -60°; C2-C3-C4-C5 -54°; C3-C4-C5-C6 -56°; C3-C4-C7-N8 -172°; C4-C7-N8-C9 -105° | 0.23 |
| 3 | C1-C2-C3-C4 62°; C2-C3-C4-C5 -180°; C3-C4-C5-C6 161°; C3-C4-C7-N8 -84°; C4-C7-N8-C9 -77° | 1.60 |
| 4 | C1-C2-C3-C4 179°; C2-C3-C4-C5 -98°; C3-C4-C5-C6 60°; C3-C4-C7-N8 -174°; C4-C7-N8-C9 84° | 1.73 |
| 5 | C1-C2-C3-C4 61°; C2-C3-C4-C5 -178°; C3-C4-C5-C6 63°; C3-C4-C7-N8 -82°; C4-C7-N8-C9 -78° | 1.84 |

O=S(=O)(Nc1ccccn1)c1nccc(/N=N/c2c[nH]nn2)n1:

| conformer | shape | ΔE (kcal/mol) |
| --- | --- | --- |
| 1 | O1-S2-N4-C5 -58°; S2-N4-C5-C6 34°; O1-S2-C11-N12 -22°; C14-C15-N16-N17 -4°; N16-N17-C18-C19 1° | 0.00 |
| 2 | O1-S2-N4-C5 -55°; S2-N4-C5-C6 33°; O1-S2-C11-N12 -33°; C14-C15-N16-N17 -12°; N16-N17-C18-C19 1° | 0.05 |
| 3 | O1-S2-N4-C5 -57°; S2-N4-C5-C6 36°; O1-S2-C11-N12 151°; C14-C15-N16-N17 -20°; N16-N17-C18-C19 0° | 0.06 |
| 4 | O1-S2-N4-C5 -172°; S2-N4-C5-C6 -51°; O1-S2-C11-N12 2°; C14-C15-N16-N17 148°; N16-N17-C18-C19 -4° | 1.45 |
| 5 | O1-S2-N4-C5 57°; S2-N4-C5-C6 -34°; O1-S2-C11-N12 -162°; C14-C15-N16-N17 -154°; N16-N17-C18-C19 178° | 2.34 |

CC(=O)c1cccc2ccc(C=O)cc12:

| conformer | shape | ΔE (kcal/mol) |
| --- | --- | --- |
| 1 | C1-C2-C4-C5 19°; C10-C11-C12-O13 -1° | 0.00 |
| 2 | C1-C2-C4-C5 -25°; C10-C11-C12-O13 179° | 2.08 |
| 3 | C1-C2-C4-C5 135°; C10-C11-C12-O13 -2° | 2.41 |